Bond dissociation enthalpy by substituent, calculated (gas phase, 298.15 K, ±0.5 kcal/mol)

substituent: molecule | product | bond dissociation enthalpy (kcal/mol)
bromo: C=CC(CO)OC(=O)CBr | C=CC([O])CO + O=[C]CBr | 97.2
propynyl: C=CC(CO)OC(=O)CC#CC | C=CC([O])CO + CC#CC[C]=O | 99.1
H: C=CC(CO)OC(C)=O | C=CC([O])CO + C[C]=O | 99.2
ethyl: C=CC(CO)OC(=O)CCC | C=CC([O])CO + CCC[C]=O | 99.7
cyano: C=CC(CO)OC(=O)CC#N | C=CC([O])CO + N#CC[C]=O | 100.3
dihydroxyboryl: C=CC(CO)OC(=O)CB(O)O | C=CC([O])CO + O=[C]CB(O)O | 102.8

methoxy: COCC(=O)c1cccc([N+](=O)[O-])c1 | CO[CH]C(=O)c1cccc([N+](=O)[O-])c1 + [H] | 83.5
ethynyl: C#CCC(=O)c1cccc([N+](=O)[O-])c1 | C#C[CH]C(=O)c1cccc([N+](=O)[O-])c1 + [H] | 85.8
chloro: O=C(CCl)c1cccc([N+](=O)[O-])c1 | O=C([CH]Cl)c1cccc([N+](=O)[O-])c1 + [H] | 89.9
fluoro: O=C(CF)c1cccc([N+](=O)[O-])c1 | O=C([CH]F)c1cccc([N+](=O)[O-])c1 + [H] | 90.5
ethyl: CCCC(=O)c1cccc([N+](=O)[O-])c1 | CC[CH]C(=O)c1cccc([N+](=O)[O-])c1 + [H] | 91.7
hydroxymethyl: O=C(CCO)c1cccc([N+](=O)[O-])c1 | O=C([CH]CO)c1cccc([N+](=O)[O-])c1 + [H] | 93.8
acetyl: CC(=O)CC(=O)c1cccc([N+](=O)[O-])c1 | CC(=O)[CH]C(=O)c1cccc([N+](=O)[O-])c1 + [H] | 94.2
methylsulfonyl: CS(=O)(=O)CC(=O)c1cccc([N+](=O)[O-])c1 | CS(=O)(=O)[CH]C(=O)c1cccc([N+](=O)[O-])c1 + [H] | 99.0

formyl: CCNCC=O | CC[NH] + [CH2]C=O | 75.6
carboxy: CCNCC(=O)O | CC[NH] + [CH2]C(=O)O | 78.9
H: CCNC | CC[NH] + [CH3] | 81.2
carbamoyl: CCNCC(N)=O | CC[NH] + [CH2]C(N)=O | 81.4
benzyl: CCNCCc1ccccc1 | CC[NH] + [CH2]Cc1ccccc1 | 83.1
hydroxy: CCNCO | CC[NH] + [CH2]O | 84.3
methylsulfonyl: CCNCS(C)(=O)=O | CC[NH] + [CH2]S(C)(=O)=O | 86.4
bromo: CCNCBr | CC[NH] + [CH2]Br | 88.2